# Conformers of CSC/N=C\[Si](C)(C)C, calculated (gas phase, atoms numbered as in the SMILES, hydrogens last, from a machine-learned potential, ±0.4 kJ/mol)

{"conformer": "1", "shape": "C1-S2-C3-N4 66°; S2-C3-N4-C5 108°; N4-C5-Si6-C7 -176°", "delta_e_kj_per_mol": 0.00}
{"conformer": "2", "shape": "C1-S2-C3-N4 -66°; S2-C3-N4-C5 -107°; N4-C5-Si6-C7 173°", "delta_e_kj_per_mol": 0.01}
{"conformer": "3", "shape": "C1-S2-C3-N4 61°; S2-C3-N4-C5 73°; N4-C5-Si6-C7 144°", "delta_e_kj_per_mol": 0.95}
{"conformer": "4", "shape": "C1-S2-C3-N4 62°; S2-C3-N4-C5 -127°; N4-C5-Si6-C7 -179°", "delta_e_kj_per_mol": 2.22}